Conformers (calculated, gas phase, atoms numbered as in the SMILES, hydrogens last, ±0.4 kJ/mol):

COCC=C=CC[Si](C)(C)C

conformer	shape	ΔE (kJ/mol)
1	C1-O2-C3-C4 72°; O2-C3-C4-C5 -119°; C5-C6-C7-Si8 -104°; C6-C7-Si8-C9 65°	0.00
2	C1-O2-C3-C4 -69°; O2-C3-C4-C5 120°; C5-C6-C7-Si8 -103°; C6-C7-Si8-C9 62°	1.58
3	C1-O2-C3-C4 70°; O2-C3-C4-C5 -119°; C5-C6-C7-Si8 99°; C6-C7-Si8-C9 -66°	1.78
4	C1-O2-C3-C4 -70°; O2-C3-C4-C5 122°; C5-C6-C7-Si8 98°; C6-C7-Si8-C9 178°	2.40
5	C1-O2-C3-C4 178°; O2-C3-C4-C5 121°; C5-C6-C7-Si8 -103°; C6-C7-Si8-C9 63°	4.71

COCC=C=CCc1ccc(C(F)(F)F)cc1

conformer	shape	ΔE (kJ/mol)
1	C1-O2-C3-C4 69°; O2-C3-C4-C5 -126°; C5-C6-C7-C8 -6°; C6-C7-C8-C9 -97°; C10-C11-C12-F13 -36°	0.00
2	C1-O2-C3-C4 -71°; O2-C3-C4-C5 120°; C5-C6-C7-C8 113°; C6-C7-C8-C9 -76°; C10-C11-C12-F13 -154°	8.66
3	C1-O2-C3-C4 -177°; O2-C3-C4-C5 -113°; C5-C6-C7-C8 -98°; C6-C7-C8-C9 -107°; C10-C11-C12-F13 37°	9.64
4	C1-O2-C3-C4 179°; O2-C3-C4-C5 125°; C5-C6-C7-C8 -120°; C6-C7-C8-C9 76°; C10-C11-C12-F13 -156°	10.36

COCC=C=CCc1ccco1

conformer	shape	ΔE (kJ/mol)
1	C1-O2-C3-C4 70°; O2-C3-C4-C5 -120°; C5-C6-C7-C8 120°; C6-C7-C8-C9 -112°	0.00
2	C1-O2-C3-C4 71°; O2-C3-C4-C5 -120°; C5-C6-C7-C8 122°; C6-C7-C8-C9 -113°	0.37
3	C1-O2-C3-C4 72°; O2-C3-C4-C5 -119°; C5-C6-C7-C8 -119°; C6-C7-C8-C9 -112°	0.62
4	C1-O2-C3-C4 -178°; O2-C3-C4-C5 -122°; C5-C6-C7-C8 -119°; C6-C7-C8-C9 111°	2.14
5	C1-O2-C3-C4 -178°; O2-C3-C4-C5 -123°; C5-C6-C7-C8 121°; C6-C7-C8-C9 -113°	2.56

COCCC=C=CC(F)(F)F

conformer	shape	ΔE (kJ/mol)
1	C1-O2-C3-C4 -180°; O2-C3-C4-C5 -61°; C3-C4-C5-C6 -123°; C6-C7-C8-F9 -1°	0.00
2	C1-O2-C3-C4 179°; O2-C3-C4-C5 175°; C3-C4-C5-C6 116°; C6-C7-C8-F9 2°	2.46
3	C1-O2-C3-C4 179°; O2-C3-C4-C5 -65°; C3-C4-C5-C6 121°; C6-C7-C8-F9 -121°	3.19
4	C1-O2-C3-C4 -179°; O2-C3-C4-C5 -176°; C3-C4-C5-C6 -117°; C6-C7-C8-F9 123°	3.31